# Conformers of O=C([C@@H]1CC[C@H]2CSC[C@H]21)N(CCO)c1ccncn1 (computed, gas phase, atoms numbered as in the SMILES, hydrogens last, ±0.1 kcal/mol)

conformer: shape, ΔE (kcal/mol)
- 1: O1-C2-C3-C4 56°; O1-C2-N11-C12 10°; C2-N11-C12-C13 -92°; N11-C12-C13-O14 53°; C12-C13-O14-H36 26°; hydrogen bond O14-H···O1 2.03 Å, 0.00
- 2: O1-C2-C3-C4 21°; O1-C2-N11-C12 18°; C2-N11-C12-C13 69°; N11-C12-C13-O14 51°; C12-C13-O14-H36 24°; hydrogen bond O14-H···N20 2.01 Å, 1.31
- 3: O1-C2-C3-C4 20°; O1-C2-N11-C12 15°; C2-N11-C12-C13 80°; N11-C12-C13-O14 -53°; C12-C13-O14-H36 -41°; hydrogen bond O14-H···O1 2.19 Å, 2.51
- 4: O1-C2-C3-C4 64°; O1-C2-N11-C12 10°; C2-N11-C12-C13 -92°; N11-C12-C13-O14 53°; C12-C13-O14-H36 26°; hydrogen bond O14-H···O1 2.03 Å, 2.62
- 5: O1-C2-C3-C4 18°; O1-C2-N11-C12 -179°; C2-N11-C12-C13 97°; N11-C12-C13-O14 -67°; C12-C13-O14-H36 167°, 3.02